Computed geometry (isolated molecules, Å, at the energy minimum)

18
C8H8O2
H 0.91 -2.74 0.50
H 0.75 -1.55 -2.44
C 0.08 -0.44 -0.79
H -0.46 3.12 2.23
O -0.69 -2.79 -0.89
H -1.77 -1.25 0.06
C -0.16 -2.69 0.43
C -0.77 -1.53 -0.24
C -0.52 1.14 1.15
H -1.11 0.49 1.78
O 0.74 1.87 -0.54
C 0.79 -0.61 -1.91
H 1.06 3.81 0.07
H -0.72 -3.22 1.19
H 1.41 0.19 -2.30
C -0.18 2.51 1.39
C 0.06 0.80 -0.04
C 0.58 2.89 0.34
SMILES: C=C(c1ccco1)[C@@H]1CO1

35
C13H13ClN4O4
H -1.58 2.26 -0.93
C -3.52 -0.81 -3.60
H 3.46 0.70 2.78
C 1.31 -1.05 -2.46
H -2.53 0.68 2.95
C -1.80 1.00 2.21
O -2.91 -1.00 -2.32
H -4.59 -0.85 -3.42
N 3.20 -1.09 -1.16
H 0.89 -0.99 -3.45
H -0.13 0.53 3.47
C 2.30 -1.01 2.25
C 0.50 -1.13 -1.32
C 0.07 1.81 0.33
H 1.87 2.05 -0.22
N 2.63 -1.04 -2.36
C -0.96 -1.13 -1.35
C -1.28 1.89 0.04
H -1.50 -1.21 -0.41
C 0.49 1.32 1.57
O 1.86 1.30 1.73
H 1.27 -1.32 2.10
N 1.06 -1.21 -0.11
H -3.27 1.55 0.75
O 3.05 -1.17 1.06
H -3.24 0.15 -4.02
C -0.44 0.92 2.51
N -1.55 -1.00 -2.48
Cl 3.00 -2.05 3.49
C 2.39 -1.16 -0.11
H -3.22 -1.61 -4.28
C 2.41 0.44 2.70
C -2.21 1.49 0.98
H 1.94 0.57 3.68
O 0.99 2.16 -0.61
SMILES: CO/N=C/c1cnnc(O[C@@H](Cl)COc2ccccc2O)n1